Computed conformers (gas phase, atoms numbered as in the SMILES, hydrogens last, from a machine-learned potential, ±0.1 kcal/mol)

**CC[C@@](O)(C[S@](C)=O)OC**

conformer,shape,ΔE (kcal/mol)
1,C1-C2-C3-O4 173°; C2-C3-O4-H16 167°; C2-C3-C5-S6 174°; C3-C5-S6-C7 164°; C2-C3-O9-C10 63°; hydrogen bond O4-H···O8 1.86 Å,0.00
2,C1-C2-C3-O4 60°; C2-C3-O4-H16 166°; C2-C3-C5-S6 172°; C3-C5-S6-C7 160°; C2-C3-O9-C10 104°; hydrogen bond O4-H···O8 1.83 Å,2.19
3,C1-C2-C3-O4 33°; C2-C3-O4-H16 166°; C2-C3-C5-S6 173°; C3-C5-S6-C7 164°; C2-C3-O9-C10 64°; hydrogen bond O4-H···O8 1.86 Å,2.32
4,C1-C2-C3-O4 171°; C2-C3-O4-H16 157°; C2-C3-C5-S6 -111°; C3-C5-S6-C7 63°; C2-C3-O9-C10 62°; hydrogen bond O4-H···O8 1.83 Å,3.73
5,C1-C2-C3-O4 60°; C2-C3-O4-H16 171°; C2-C3-C5-S6 172°; C3-C5-S6-C7 165°; C2-C3-O9-C10 -57°; hydrogen bond O4-H···O8 1.90 Å,3.85

**N[C@@H](C(=O)O)C(F)(F)F**

conformer,shape,ΔE (kcal/mol)
1,H10-N1-C2-C3 -47°; N1-C2-C3-O4 30°; C2-C3-O5-H13 -178°; N1-C2-C6-F7 58°,0.00
2,H10-N1-C2-C3 -40°; N1-C2-C3-O4 26°; C2-C3-O5-H13 -179°; N1-C2-C6-F7 -176°,0.80
3,H10-N1-C2-C3 -83°; N1-C2-C3-O4 162°; C2-C3-O5-H13 4°; N1-C2-C6-F7 172°; hydrogen bond O5-H···N1 1.94 Å,1.07
4,H10-N1-C2-C3 149°; N1-C2-C3-O4 -14°; C2-C3-O5-H13 179°; N1-C2-C6-F7 168°,1.22
5,H10-N1-C2-C3 -156°; N1-C2-C3-O4 -160°; C2-C3-O5-H13 -2°; N1-C2-C6-F7 -61°; hydrogen bond O5-H···N1 1.97 Å,1.98

**C#CCCC(=N)[N+](=O)[O-]**

conformer,shape,ΔE (kcal/mol)
1,C2-C3-C4-C5 180°; C3-C4-C5-N6 0°; C4-C5-N7-O8 179°; hydrogen bond N6-H···O8 2.15 Å,0.00
2,C2-C3-C4-C5 -57°; C3-C4-C5-N6 111°; C4-C5-N7-O8 175°; hydrogen bond N6-H···O8 2.16 Å,0.89
3,C2-C3-C4-C5 -178°; C3-C4-C5-N6 102°; C4-C5-N7-O8 179°; hydrogen bond N6-H···O8 2.15 Å,1.02
4,C2-C3-C4-C5 59°; C3-C4-C5-N6 77°; C4-C5-N7-O8 173°; hydrogen bond N6-H···O8 2.14 Å,1.54
5,C2-C3-C4-C5 -61°; C3-C4-C5-N6 89°; C4-C5-N7-O8 20°,4.80

**CS(=O)(=O)[C@@H]1CCc2c(O)cnnc2C1**

conformer,shape,ΔE (kcal/mol)
1,C1-S2-C5-C6 -178°; C8-C9-O10-H24 -180°,0.00
2,C1-S2-C5-C6 -178°; C8-C9-O10-H24 0°,0.73
3,C1-S2-C5-C6 60°; C8-C9-O10-H24 -180°,1.00
4,C1-S2-C5-C6 -66°; C8-C9-O10-H24 -179°,1.08
5,C1-S2-C5-C6 -167°; C8-C9-O10-H24 -5°,1.30